Tautomers (calculated, isolated molecules, 298.15 K, ±0.02 eV):

tautomer A	tautomer B	ΔH (A to B) (eV)	ΔG (A to B) (eV)	B at equilibrium (%)
CC(=O)NN1CC(C)CC1=O	CC(O)=NN1CC(C)C=C1O	1.281	1.317	<1
CC(=O)NN1CC(C)CC1=O	CC(=O)NN1CC(C)C=C1O	1.083	1.097	<1
CC(=O)NN1CC(C)CC1=O	C=C(O)NN1CC(C)C=C1O	1.968	2.016	<1
CC(=O)NN1CC(C)CC1=O	C=C(O)NN1CC(C)CC1=O	0.983	1.026	<1